## Electron affinities of radicals (calculated, gas phase, 298.15 K, machine-learned potential, ±0.5 kcal/mol)

{"radical": "COC(=O)[C]1CCC(B(O)O)C1", "anion": "COC(=O)[C-]1CCC(B(O)O)C1", "electron_affinity_kcal_per_mol": 42.2}
{"radical": "COC(=O)C1CCC(B([O])O)C1", "anion": "COC(=O)C1CCC(B([O-])O)C1", "electron_affinity_kcal_per_mol": 66.1}
{"radical": "COC(=O)[C]1CCC(Br)C1", "anion": "COC(=O)[C-]1CCC(Br)C1", "electron_affinity_kcal_per_mol": 39.1}
{"radical": "COC(=O)[C]1CCC(C#N)C1", "anion": "COC(=O)[C-]1CCC(C#N)C1", "electron_affinity_kcal_per_mol": 40.2}
{"radical": "COC(=O)C1CC[C](C#N)C1", "anion": "COC(=O)C1CC[C-](C#N)C1", "electron_affinity_kcal_per_mol": 31.2}
{"radical": "COC(=O)[C]1CCC(C(C)(C)C)C1", "anion": "COC(=O)[C-]1CCC(C(C)(C)C)C1", "electron_affinity_kcal_per_mol": 31.5}
{"radical": "COC(=O)[C]1CCC(CC(=O)O)C1", "anion": "COC(=O)[C-]1CCC(CC(=O)O)C1", "electron_affinity_kcal_per_mol": 35.1}
{"radical": "COC(=O)C1CCC([CH]C(=O)O)C1", "anion": "COC(=O)C1CCC([CH-]C(=O)O)C1", "electron_affinity_kcal_per_mol": 42.5}
{"radical": "COC(=O)C1CCC(CC([O])=O)C1", "anion": "COC(=O)C1CCC(CC(=O)[O-])C1", "electron_affinity_kcal_per_mol": 81.4}
{"radical": "COC(=O)[C]1CCC(CN)C1", "anion": "COC(=O)[C-]1CCC(CN)C1", "electron_affinity_kcal_per_mol": 32.9}
{"radical": "COC(=O)C1CCC(C[NH])C1", "anion": "COC(=O)C1CCC(C[NH-])C1", "electron_affinity_kcal_per_mol": 23.6}
{"radical": "COC(=O)[C]1CCC(F)C1", "anion": "COC(=O)[C-]1CCC(F)C1", "electron_affinity_kcal_per_mol": 35.6}
{"radical": "COC(=O)[C]1CCC(N)C1", "anion": "COC(=O)[C-]1CCC(N)C1", "electron_affinity_kcal_per_mol": 32.2}
{"radical": "COC(=O)C1CCC([NH])C1", "anion": "COC(=O)C1CCC([NH-])C1", "electron_affinity_kcal_per_mol": 25.1}
{"radical": "COC(=O)[C]1CCC(OC(C)=O)C1", "anion": "COC(=O)[C-]1CCC(OC(C)=O)C1", "electron_affinity_kcal_per_mol": 35.7}
{"radical": "[CH2]C(=O)OC1CCC(C(=O)OC)C1", "anion": "[CH2-]C(=O)OC1CCC(C(=O)OC)C1", "electron_affinity_kcal_per_mol": 43.7}
{"radical": "COC(=O)[C]1CCC([SiH3])C1", "anion": "COC(=O)[C-]1CCC([SiH3])C1", "electron_affinity_kcal_per_mol": 34.3}
{"radical": "COC(=O)[C]1CCC([Si](C)(C)C)C1", "anion": "COC(=O)[C-]1CCC([Si](C)(C)C)C1", "electron_affinity_kcal_per_mol": 32.3}
{"radical": "COC(=O)[C]1CCC(c2ccc([N+](=O)[O-])cc2)C1", "anion": "COC(=O)[C-]1CCC(c2ccc([N+](=O)[O-])cc2)C1", "electron_affinity_kcal_per_mol": 40.6}